**Proton affinities, calculated (isolated molecules, 298.15 K, from a machine-learned potential, ±0.5 kcal/mol)**

COCSCCCl

ion formed	atom	proton affinity (kcal/mol)
C[OH+]CSCCCl	O	200.8
COC[SH+]CCCl	S	198.4

COCCC(=O)C(=O)O

ion formed	atom	proton affinity (kcal/mol)
C[OH+]CCC(=O)C(=O)O	O	203.7

NC(O)Cc1ccco1

ion formed	atom	proton affinity (kcal/mol)
[NH3+]C(O)Cc1ccco1	N	219.1

ON=CS

ion formed	atom	proton affinity (kcal/mol)
O[NH+]=CS	N	199.5
[OH2+]N=CS	O	174.5
ON=C[SH2+]	S	174.3

C=COCC(=C)C=O

ion formed	atom	proton affinity (kcal/mol)
C=COCC(=C)C=[OH+]	O	199.9

CC(=O)CC=COO

ion formed	atom	proton affinity (kcal/mol)
CC(=[OH+])CC=COO	O	202.7

NS(=O)(=O)C[N+](=O)[O-]

ion formed	atom	proton affinity (kcal/mol)
NS(=O)(=[OH+])C[N+](=O)[O-]	O	179.3

O=CN1CC(O)CC1=O

ion formed	atom	proton affinity (kcal/mol)
O=CN1CC(O)CC1=[OH+]	O	204.3
O=C1CC(O)CN1C=[OH+]	O	204.3